## Geometry of CC(C)(C)CNS(=O)(=O)CC=O, C7H15NO3S (calculated, isolated molecules, Å, at the energy minimum)

27
CC(C)(C)CNS(=O)(=O)CC=O C7H15NO3S
O -2.042 -1.361 -1.565
C -3.249 1.474 0.774
H -3.956 0.599 -1.082
C 1.627 -0.235 -0.042
H -0.899 -0.196 1.346
H -2.354 1.399 -1.179
C 1.894 -0.022 1.446
H 1.726 1.018 1.732
N -0.811 -0.473 0.378
H 2.797 -2.047 -0.144
C 1.792 -1.708 -0.398
H 1.257 -0.660 2.061
H 2.508 1.669 -0.610
H -4.211 1.277 1.268
C 0.213 0.234 -0.394
H 0.019 0.026 -1.447
S -2.255 -0.785 -0.281
H 1.074 -2.324 0.141
H 1.639 -1.868 -1.466
O -3.035 -1.432 0.724
O -2.400 2.153 1.300
C 2.598 0.611 -0.861
H 3.625 0.304 -0.664
H 2.411 0.496 -1.929
H 2.928 -0.272 1.682
C -3.024 0.809 -0.559
H 0.130 1.313 -0.230

Rotational constants (GHz): 1.264, 0.523, 0.443